## Tautomers, calculated (isolated molecules, 298.15 K, ±0.02 eV)

tautomer A: tautomer B; ΔH (A to B) (eV); ΔG (A to B) (eV); B at equilibrium (%)
- C=COC(CC=C1C=CC(=N)C=C1)N(C)C: C=COC(C=Cc1ccc(N)cc1)N(C)C; -0.810; -0.801; >99
- OCNC(S)=Nc1ccc(C(F)(F)F)cc1: OCNC(=S)Nc1ccc(C(F)(F)F)cc1; -0.305; -0.285; >99
- OCN=C(S)Nc1ccc(C(F)(F)F)cc1: OCNC(=S)Nc1ccc(C(F)(F)F)cc1; -0.534; -0.524; >99
- C=C(CC(C)=O)[NH+]=[N-]: CC(=O)CC(C)=[N+]=[N-]; -1.098; -1.159; >99
- C=C(O)CC(C)=[N+]=[N-]: CC(=O)CC(C)=[N+]=[N-]; -0.494; -0.520; >99
- C=C(C=C(C)O)[NH+]=[N-]: CC(=O)CC(C)=[N+]=[N-]; -1.472; -1.543; >99
- CC(=O)C=C(C)[NH+]=[N-]: CC(=O)CC(C)=[N+]=[N-]; -1.024; -1.078; >99
- CS(=O)(=O)CN=C(O)CC=[N+]=[N-]: CS(=O)(=O)CNC(=O)CC=[N+]=[N-]; -0.430; -0.467; >99
- CS(=O)(=O)CNC(O)=CC=[N+]=[N-]: CS(=O)(=O)CNC(=O)CC=[N+]=[N-]; -0.835; -0.869; >99